Geometry and vibrations, calculated (isolated molecules, Å, at the energy minimum)

O=S(=O)(CC[C@H]1CCCCC[C@H]2[C@@H]1CCC[C@H]2NO)[C@@H]1CCSC1, C18H33NO3S2

Frequencies (harmonic, cm-1): 13, 19, 28, 42, 49, 67, 85, 94, 112, 123, 133, 157, 187, 195, 224, 233, 241, 245, 261, 276, 281, 298, 317, 319, 330, 355, 371, 387, 411, 431, 454, 460, 475, 492, 508, 531, 541, 584, 600, 605, 638, 703, 727, 752, 767, 774, 795, 800, 818, 841, 860, 871, 884, 894, 901, 913, 914, 929, 933, 951, 968, 982, 995, 998, 1002, 1012, 1031, 1036, 1064, 1068, 1080, 1087, 1096, 1106, 1124, 1126, 1138, 1147, 1159, 1165, 1170, 1175, 1176, 1194, 1210, 1221, 1238, 1242, 1252, 1256, 1258, 1280, 1281, 1287, 1294, 1302, 1304, 1312, 1329, 1331, 1332, 1336, 1344, 1353, 1356, 1370, 1371, 1377, 1380, 1386, 1389, 1391, 1394, 1399, 1408, 1414, 1419, 1436, 1458, 1477, 1485, 1488, 1489, 1490, 1496, 1498, 1498, 1503, 1507, 1510, 1517, 1521, 2959, 2970, 3009, 3015, 3016, 3022, 3025, 3030, 3034, 3043, 3050, 3051, 3055, 3059, 3060, 3062, 3067, 3068, 3070, 3071, 3074, 3078, 3079, 3085, 3091, 3092, 3106, 3121, 3123, 3132, 3140, 3475, 3832
Zero-point energy: 13.803 eV
Entropy at 298.15 K (vibrations below 60 cm^-1 counted as 60): 689.7 J/(mol K)
Rotational constants (GHz): 0.352, 0.089, 0.087

57
O=S(=O)(CC[C@H]1CCCCC[C@H]2[C@@H]1CCC[C@H]2NO)[C@@H]1CCSC1
C -1.1729 0.3250 0.3355
C -3.5535 -1.9898 -0.0129
C 5.3232 1.7955 -2.1216
H -3.1015 -4.0728 0.2407
C -2.2874 0.7638 2.5040
H 0.5415 -0.8293 -2.4661
N -3.1342 0.2650 3.5843
H 1.4059 1.1923 -0.3344
H 4.3575 0.0727 0.6362
H -1.5198 -3.2766 -1.4353
H 0.6142 -2.3127 -0.7431
C -2.8663 2.0785 2.0025
H -1.6618 -1.1318 1.8290
H 6.1843 -0.0781 -2.7983
H -2.4011 -3.0662 1.4779
C 4.2001 1.2879 -1.1873
H -1.0167 2.9470 1.3529
H -1.0000 2.0885 -0.9132
H -3.8761 1.9121 1.6229
H 7.3944 1.1609 -2.4073
H -1.2779 0.9564 2.8949
C -2.1432 -0.2662 1.3730
H 3.8668 2.0839 -0.5229
C 6.4283 0.7465 -2.1300
H 4.9497 1.9955 -3.1256
C -2.5999 -3.1172 0.4037
H 4.3780 -0.8542 -0.8784
C -0.7707 -0.6593 -0.7738
C -3.5085 -0.7165 0.8462
H -0.0084 -1.9157 0.8363
H -1.6453 -0.8350 -1.4032
C -0.2960 -2.0175 -0.2139
C 4.7005 0.0681 -0.3954
O -2.3980 -0.7676 4.2685
C 1.5657 0.3449 -1.0017
H -2.9493 2.7883 2.8297
O 2.2994 2.0894 -2.7933
H -0.2579 0.5543 0.9004
S 2.7759 0.8776 -2.1858
H -0.7641 -4.0956 -0.0887
H -3.9926 0.0906 0.2931
H -3.1974 1.0007 4.2808
H 2.0028 -0.4823 -0.4406
H -4.5787 -2.3615 0.0330
H -0.1052 0.7844 -2.2656
S 6.5080 0.1406 -0.4288
C -1.9738 2.6560 0.9092
O 3.1283 -0.2391 -3.0214
H -2.6286 1.4662 -0.7726
H -4.1320 -0.8825 1.7264
H 5.7095 2.7284 -1.7172
H -2.4187 3.5642 0.5008
H -3.0122 -1.5046 4.2622
C -1.7090 1.6508 -0.2094
C -1.2823 -3.1759 -0.3712
C 0.2884 -0.0728 -1.7211
H -3.3812 -1.7549 -1.0642

NC(=O)CC(=S)OCS, C4H7NO2S2

Frequencies (harmonic, cm-1): 30, 62, 64, 106, 191, 252, 296, 326, 349, 376, 412, 503, 534, 596, 631, 669, 730, 787, 806, 868, 921, 1022, 1056, 1105, 1160, 1232, 1281, 1294, 1330, 1373, 1381, 1461, 1466, 1638, 1771, 2694, 3070, 3102, 3169, 3179, 3590, 3727
Zero-point energy: 3.138 eV
Entropy at 298.15 K (vibrations below 60 cm^-1 counted as 60): 425.9 J/(mol K)
Rotational constants (GHz): 1.704, 0.766, 0.626

16
NC(=O)CC(=S)OCS
O -0.4455 -0.4149 1.0318
H 0.1137 1.5118 -0.1274
S -2.6990 0.8838 0.3281
H -2.2617 -1.3965 0.9490
C 0.0524 -0.9896 -0.0744
N 0.9957 1.6332 -0.5909
C -1.8621 -0.4264 1.2286
C 1.5247 -0.7315 -0.1569
H 1.9954 -1.4654 -0.8009
C 1.9075 0.6422 -0.7165
H 1.9596 -0.7960 0.8416
H -2.0013 -0.2302 2.2857
O 2.9960 0.8021 -1.2275
S -0.8075 -1.8024 -1.1924
H 1.2520 2.5411 -0.9327
H -2.7199 0.2386 -0.8451